Conformers of CP(C)[C@@H]1CCC[C@H]1NC(=O)Nc1ccncn1 (computed, gas phase, atoms numbered as in the SMILES, hydrogens last, from a machine-learned potential, ±0.004 eV)

conformer  shape                                                                                                                               energy above the lowest (eV)
1          C1-P2-C4-C5 -66°; C7-C8-N9-C10 -172°; C8-N9-C10-O11 3°; N9-C10-N12-C13 3°; C10-N12-C13-C14 177°; hydrogen bond N9-H···N18 1.94 Å    0.000
2          C1-P2-C4-C5 -77°; C7-C8-N9-C10 -118°; C8-N9-C10-O11 1°; N9-C10-N12-C13 2°; C10-N12-C13-C14 179°; hydrogen bond N9-H···N18 1.93 Å    0.005
3          C1-P2-C4-C5 -71°; C7-C8-N9-C10 -78°; C8-N9-C10-O11 1°; N9-C10-N12-C13 1°; C10-N12-C13-C14 -180°; hydrogen bond N9-H···N18 1.94 Å    0.024
4          C1-P2-C4-C5 -168°; C7-C8-N9-C10 -166°; C8-N9-C10-O11 3°; N9-C10-N12-C13 2°; C10-N12-C13-C14 179°; hydrogen bond N9-H···N18 1.94 Å   0.043
5          C1-P2-C4-C5 -177°; C7-C8-N9-C10 64°; C8-N9-C10-O11 -2°; N9-C10-N12-C13 -1°; C10-N12-C13-C14 -180°; hydrogen bond N9-H···N18 1.92 Å  0.045